**Computed bonds broken and formed (gas phase, 298.15 K, bond dissociation enthalpies in kJ/mol, machine-learned potential, ±3 kJ/mol)**

COc1cncc(Cc2ccccc2)c1 + chloromethane, CCl → ethylbenzene, CCc1ccccc1 + COc1cncc(Cl)c1; broken C-C in COc1cncc(Cc2ccccc2)c1 381.7, C-Cl in chloromethane, CCl 349.7; formed C-C in ethylbenzene, CCc1ccccc1 324.2, C-Cl in COc1cncc(Cl)c1 402.1; ΔH 731.4 - 726.3 = 5.1 kJ/mol

O=[N+]([O-])N1CCC(c2ccccc2)CC1 + chloromethane, CCl → nitromethane, C[N+](=O)[O-] + ClN1CCC(c2ccccc2)CC1; broken N-N in O=[N+]([O-])N1CCC(c2ccccc2)CC1 204.6, C-Cl in chloromethane, CCl 349.7; formed N-C in nitromethane, C[N+](=O)[O-] 253.2, N-Cl in ClN1CCC(c2ccccc2)CC1 249.3; ΔH 554.3 - 502.5 = 51.8 kJ/mol